## Calculated geometry and vibrations of CC(C)(C)O[C@@H]1CCCO1, C8H16O2 (gas phase, Å, at the energy minimum)

26
CC(C)(C)O[C@@H]1CCCO1
O -0.2431 -0.6868 1.7101
H 2.0943 1.4353 -1.0832
C 0.0262 -1.0451 -2.2709
H -2.5050 1.1080 0.1818
H -1.2256 -1.2863 0.0616
H 2.3102 0.4555 -2.5434
H 1.1751 -2.0010 0.0478
H 0.9067 1.5262 -2.3905
H -2.0878 1.7276 2.8264
H -0.5463 -1.8676 -1.8440
C -0.3624 0.3940 2.6457
C -2.0796 0.5229 0.9917
H -0.6553 -0.3831 -2.8036
C 0.7841 -0.2645 -1.2036
C -0.9274 -0.3470 0.5261
H 2.4600 -1.5980 -1.0975
H 0.7287 -1.4714 -2.9869
H -2.8502 -0.1142 1.4247
C 1.7148 -1.1801 -0.4199
C -1.3975 1.3658 2.0685
H -0.6796 -0.0348 3.5957
H 0.6112 0.8638 2.7816
H 2.2235 -0.6228 0.3643
C 1.5753 0.8596 -1.8479
O -0.1456 0.4236 -0.3453
H -0.9047 2.2203 1.6108

Frequencies (harmonic, cm-1): 35, 45, 107, 135, 211, 221, 267, 291, 311, 332, 347, 411, 455, 482, 582, 640, 736, 794, 854, 883, 923, 930, 937, 941, 944, 961, 974, 1034, 1051, 1056, 1072, 1111, 1154, 1204, 1230, 1242, 1262, 1275, 1297, 1325, 1345, 1352, 1391, 1399, 1406, 1411, 1428, 1479, 1485, 1486, 1491, 1504, 1505, 1509, 1522, 1538, 3038, 3040, 3045, 3051, 3070, 3081, 3090, 3092, 3116, 3120, 3123, 3127, 3128, 3132, 3136, 3146
Zero-point energy: 147.0 kcal/mol
Entropy at 298.15 K (vibrations below 60 cm^-1 counted as 60): 427.4 J/(mol K)
Rotational constants (GHz): 2.482, 0.868, 0.823